## Calculated electron affinities of radicals (gas phase, 298.15 K, ±2 kJ/mol)

radical: anion | electron affinity (kJ/mol)
C#CC1CCC(=O)[C](OC)C1: C#CC1CCC(=O)[C-](OC)C1 | 147.2
CC(=O)OCN(C)C(=O)[CH]C(C)(C)C: CC(=O)OCN(C)C(=O)[CH-]C(C)(C)C | 185.3
C#CC1C[CH]C(=O)C(OC)C1: C#CC1C[CH-]C(=O)C(OC)C1 | 191.4
C#C[C](O)C(=O)OCC(F)(F)F: C#C[C-](O)C(=O)OCC(F)(F)F | 192.0
[CH2]C(=O)OCN(C)C(=O)CC(C)(C)C: [CH2-]C(=O)OCN(C)C(=O)CC(C)(C)C | 218.5
N#CC1C[C](C=O)OC1=O: N#CC1C[C-](C=O)OC1=O | 239.8
C#CC([O])C(=O)OCC(F)(F)F: C#CC([O-])C(=O)OCC(F)(F)F | 299.7
N#C[C]1CC(C=O)OC1=O: N#C[C-]1CC(C=O)OC1=O | 304.9
[C]#CC1CCC(=O)C(OC)C1: [C-]#CC1CCC(=O)C(OC)C1 | 323.1
[C]#CC(O)C(=O)OCC(F)(F)F: [C-]#CC(O)C(=O)OCC(F)(F)F | 354.1